Computed geometry and vibrations (gas phase, Å, at the energy minimum)

C#Cc1cc(C(=O)O)cc(C=C)n1, C10H7NO2

20
C10H7NO2
C 2.1946 1.4661 1.0118
C -0.1824 1.4353 0.4261
H -0.2703 2.4626 0.7419
C 0.3672 -2.5695 -0.7558
C 1.0455 0.7697 0.5052
H 1.6365 -4.2311 -0.9833
H -3.5654 2.9169 0.0920
C -1.2692 0.7303 -0.0690
C 3.1390 2.0808 1.4413
H 2.4102 -2.6937 -0.2843
O -3.5873 0.7607 -0.6222
H 3.9793 2.6095 1.8174
C 0.1636 -1.1731 -0.3468
O -2.6557 2.6188 0.2162
N 1.2200 -0.4999 0.1312
H -0.5049 -3.0814 -1.1426
C -2.6216 1.3389 -0.1968
H -1.9392 -1.1478 -0.8500
C 1.5391 -3.2028 -0.6699
C -1.0988 -0.5905 -0.4623

Frequencies (harmonic, cm-1): 48, 76, 112, 116, 150, 175, 211, 254, 345, 353, 410, 469, 480, 504, 565, 568, 623, 624, 651, 666, 672, 712, 772, 795, 906, 919, 933, 943, 966, 1003, 1013, 1083, 1128, 1188, 1200, 1269, 1297, 1329, 1402, 1415, 1448, 1466, 1606, 1639, 1682, 1807, 2173, 3160, 3176, 3210, 3233, 3260, 3462, 3777
Zero-point energy: 3.933 eV
Entropy at 298.15 K (vibrations below 60 cm^-1 counted as 60): 446.7 J/(mol K)
Rotational constants (GHz): 0.995, 0.631, 0.386

C#Cc1cc(C(C)(C)C)cc(NC(C)=O)n1, C13H16N2O

32
C13H16N2O
H -0.2167 -2.5351 1.1606
H 0.3890 5.6233 -0.0031
C 0.0553 0.5534 -0.1867
H -0.8600 -1.3194 -3.5166
H -1.8835 -2.9532 -0.3630
C 0.9529 4.9081 0.5869
C -0.5271 -1.6042 -1.4146
C -1.8927 -2.2699 -1.2112
C 0.4741 -1.9873 4.5210
H -0.0079 1.1374 -1.0867
N 0.6123 2.5721 1.1063
C -0.0571 -1.4714 1.0668
C 0.6029 3.5183 0.1147
H 2.0135 5.0790 0.4072
C -0.1684 -0.8169 -0.1629
H 0.7501 5.0592 1.6448
H -1.3570 0.0637 -2.5430
C -0.5987 -0.7116 -2.6504
O 0.3608 3.2750 -1.0513
C 0.3744 1.1970 1.0133
H 0.8209 2.8662 2.0460
H 0.5573 -2.4921 5.4511
H 0.5964 -3.3763 -0.8117
H 0.3572 -0.2293 -2.8544
C 0.5359 -2.6829 -1.6497
H -2.6654 -1.5211 -1.0364
C 0.3851 -1.4004 3.4709
N 0.4823 0.5846 2.1868
H -2.1613 -2.8397 -2.1014
C 0.2671 -0.7393 2.2017
H 0.2897 -3.2550 -2.5450
H 1.5185 -2.2322 -1.7898

Frequencies (harmonic, cm-1): 28, 32, 51, 68, 106, 107, 113, 156, 230, 231, 243, 272, 277, 318, 328, 333, 334, 368, 368, 396, 446, 507, 536, 552, 572, 589, 638, 652, 663, 669, 676, 724, 762, 813, 894, 919, 928, 949, 954, 958, 964, 1004, 1014, 1046, 1054, 1058, 1063, 1143, 1233, 1246, 1246, 1252, 1273, 1302, 1359, 1401, 1403, 1405, 1432, 1433, 1458, 1480, 1488, 1491, 1495, 1497, 1510, 1513, 1527, 1561, 1607, 1644, 1759, 2171, 3031, 3032, 3036, 3057, 3108, 3108, 3114, 3114, 3117, 3119, 3133, 3165, 3209, 3274, 3463, 3622
Zero-point energy: 7.191 eV
Entropy at 298.15 K (vibrations below 60 cm^-1 counted as 60): 543.0 J/(mol K)
Rotational constants (GHz): 0.585, 0.403, 0.252

C#Cc1cc(C(C)C)cc(C(=O)O)n1, C11H11NO2

25
C11H11NO2
H 2.2071 1.1057 -0.9351
O -3.5695 -1.7337 1.4851
H 1.3144 3.3510 -1.4706
H 0.8792 -5.4483 -1.4942
H -3.0038 -2.4057 1.0651
C -2.9142 -0.5774 1.3801
C 0.6372 2.5210 -1.2727
H -1.1603 1.3828 0.8565
C 1.3277 1.4732 -0.4016
H 1.7089 -1.1610 -1.0995
H 2.2984 1.3459 1.5408
C -0.0847 -2.0628 -0.3517
N -1.2577 -1.9198 0.2757
C 0.7740 -0.9858 -0.5862
H 2.4692 2.9109 0.7373
H 0.3217 2.0990 -2.2257
O -3.3408 0.4617 1.8046
C 0.2754 -3.3802 -0.7873
C -1.5876 -0.6916 0.6798
C 0.4229 0.2913 -0.1632
C 0.6029 -4.4772 -1.1658
H 0.9369 2.4664 1.4861
H -0.2442 2.9204 -0.7710
C -0.8002 0.4320 0.4913
C 1.7870 2.0820 0.9223

Frequencies (harmonic, cm-1): 28, 72, 89, 111, 132, 150, 173, 232, 243, 265, 299, 322, 352, 379, 442, 449, 513, 545, 563, 632, 649, 664, 670, 700, 743, 749, 804, 857, 913, 932, 936, 944, 963, 978, 1014, 1090, 1139, 1143, 1185, 1211, 1234, 1286, 1325, 1351, 1368, 1406, 1416, 1425, 1448, 1483, 1493, 1499, 1511, 1518, 1602, 1650, 1835, 2174, 3038, 3039, 3044, 3114, 3119, 3122, 3123, 3199, 3212, 3461, 3613
Zero-point energy: 5.355 eV
Entropy at 298.15 K (vibrations below 60 cm^-1 counted as 60): 479.9 J/(mol K)
Rotational constants (GHz): 0.731, 0.576, 0.346

C#Cc1cc(C(C)C)cc(OC)n1, C11H13NO

26
C11H13NO
H 0.1384 -3.2302 -0.2064
H -2.1985 -0.6047 2.3000
C -0.8199 -1.7853 1.1044
C -0.8577 -2.9839 0.1584
C -2.2195 -1.4540 1.6187
H -2.6413 -2.3095 2.1458
C 1.5087 1.0921 0.2748
H -1.2639 -3.8562 0.6698
H -1.6383 2.6133 -4.3064
C -0.7566 -0.0124 -0.7074
H 2.4733 3.5588 0.1116
H 3.4479 2.4822 -0.8964
O 2.6337 1.6058 0.8020
H -2.8865 -1.2073 0.7922
C -1.2050 2.1770 -3.4414
C -0.1416 1.0849 -1.2840
H -1.6607 -0.4049 -1.1487
H -0.1926 -2.0445 1.9602
C 0.9658 -0.0212 0.9363
N 0.9899 1.6437 -0.8012
H 4.0673 3.0032 0.6962
C -0.7067 1.6898 -2.4568
C 3.1836 2.7356 0.1276
H -1.4912 -2.7763 -0.7044
H 1.4604 -0.4079 1.8157
C -0.1887 -0.5880 0.4394

Frequencies (harmonic, cm-1): 31, 82, 110, 111, 156, 166, 185, 231, 244, 252, 272, 287, 322, 376, 417, 482, 492, 521, 598, 633, 657, 662, 664, 681, 754, 859, 879, 888, 935, 956, 977, 979, 1001, 1086, 1094, 1139, 1159, 1185, 1206, 1224, 1228, 1296, 1352, 1352, 1394, 1404, 1424, 1440, 1464, 1493, 1494, 1498, 1499, 1510, 1511, 1517, 1611, 1652, 2170, 3035, 3036, 3042, 3057, 3110, 3115, 3119, 3121, 3136, 3169, 3202, 3206, 3464
Zero-point energy: 5.832 eV
Entropy at 298.15 K (vibrations below 60 cm^-1 counted as 60): 472.9 J/(mol K)
Rotational constants (GHz): 0.981, 0.587, 0.399

C#Cc1cc(C=O)cc(OC(C)=O)n1, C10H7NO3

21
C10H7NO3
C 2.2520 -0.0306 0.2161
C 0.1464 -1.0606 -0.3037
C 2.3274 2.4039 0.4628
H -4.1531 1.2266 -0.2878
C -0.3964 0.2232 -0.2858
H 3.5217 4.2841 0.8859
C -4.0372 0.1513 -0.3998
C 2.9685 3.4001 0.6865
C 2.1387 -2.5170 -0.0421
O -1.7217 0.4432 -0.6031
C -2.6803 -0.2570 0.0773
N 0.2811 1.3204 -0.0445
H 3.3092 -0.1030 0.4218
O 3.3155 -2.6960 0.1570
C 1.6006 1.1960 0.2027
C 1.5013 -1.1747 -0.0429
O -2.4343 -1.0662 0.9254
H -0.4687 -1.9252 -0.5012
H 1.4561 -3.3610 -0.2387
H -4.7922 -0.3750 0.1721
H -4.1345 -0.0825 -1.4580

Frequencies (harmonic, cm-1): 31, 58, 76, 94, 115, 122, 128, 207, 229, 266, 317, 358, 365, 442, 491, 543, 548, 578, 597, 636, 654, 668, 700, 738, 763, 868, 907, 922, 972, 1004, 1008, 1018, 1051, 1072, 1152, 1207, 1241, 1287, 1340, 1405, 1411, 1445, 1454, 1480, 1486, 1617, 1644, 1764, 1825, 2175, 2952, 3069, 3145, 3187, 3218, 3224, 3461
Zero-point energy: 4.013 eV
Entropy at 298.15 K (vibrations below 60 cm^-1 counted as 60): 482.3 J/(mol K)
Rotational constants (GHz): 0.901, 0.481, 0.326

C#Cc1cc(Cl)cc(C(N)=O)n1, C8H5ClN2O

17
C8H5ClN2O
C 2.1049 -0.7236 -0.8933
H -4.6932 0.0233 -1.2169
C -1.2630 0.2452 0.1551
H 2.4108 -1.6370 -2.6800
C -3.7082 0.0873 -0.8256
C -1.0743 0.8359 1.4056
N 1.7178 -1.2420 -2.0738
H 2.2966 0.4318 1.5063
C 0.2175 0.9075 1.9030
C 1.2739 0.4009 1.1649
C 0.9728 -0.1657 -0.0678
H -1.9126 1.2234 1.9629
C -2.5850 0.1519 -0.3923
Cl 0.5007 1.6299 3.4392
N -0.2564 -0.2501 -0.5765
H 0.7443 -1.2316 -2.3195
O 3.2533 -0.6870 -0.4914

Frequencies (harmonic, cm-1): 59, 104, 112, 157, 162, 205, 295, 309, 350, 364, 403, 460, 499, 514, 594, 604, 634, 649, 656, 670, 738, 798, 857, 900, 928, 931, 1008, 1101, 1113, 1186, 1262, 1267, 1377, 1440, 1455, 1597, 1605, 1620, 1769, 2175, 3228, 3235, 3462, 3597, 3745
Zero-point energy: 3.112 eV
Entropy at 298.15 K (vibrations below 60 cm^-1 counted as 60): 432.0 J/(mol K)
Rotational constants (GHz): 0.850, 0.711, 0.387